## Computed reaction energies (gas phase, 298.15 K, from a machine-learned potential, ±0.7 kcal/mol)

reaction,heat of reaction (kcal/mol)
NCC=NCCc1ccccc1 + C = CCN=CCN + Cc1ccccc1,3.8
O=CC1CCC(C(F)(F)F)C1 + OO = O=C(O)C1CCC(C(F)(F)F)C1 + O,-88.4
CC(=O)OCC(C)(C)S(C)(=O)=O + ClCl = CC(=O)OCC(C)(C)S(=O)(=O)CCl + Cl,-21.8